**Heats of reaction, computed (gas phase, 298.15 K, ±2 kJ/mol)**

{"reaction": "NCC(O)CCl + C = CCCl + NCCO", "type": "exchange of groups with methane", "heat_of_reaction_kj_per_mol": 27, "delta_g_kj_per_mol": 18, "log10_k": -3.2}
{"reaction": "NCC(O)CF = NCC(=O)CF + [H][H]", "type": "loss of hydrogen from the alcohol", "heat_of_reaction_kj_per_mol": 76, "delta_g_kj_per_mol": 35, "log10_k": -6.1}
{"reaction": "NCC(O)S + ClCl = NC(Cl)C(O)S + Cl", "type": "chlorination of a saturated carbon", "heat_of_reaction_kj_per_mol": -141, "delta_g_kj_per_mol": -137, "log10_k": 24.0}
{"reaction": "O=C(O)C(O)CS + C = CCS + O=C(O)CO", "type": "exchange of groups with methane", "heat_of_reaction_kj_per_mol": 25, "delta_g_kj_per_mol": 12, "log10_k": -2.1}
{"reaction": "O=C(O)CC(O)CS + CO = COC(=O)CC(O)CS + O", "type": "esterification with methanol", "heat_of_reaction_kj_per_mol": -24, "delta_g_kj_per_mol": -20, "log10_k": 3.4}
{"reaction": "O=C(O)CC(O)O = O=C(O)C=CO + O", "type": "loss of water", "heat_of_reaction_kj_per_mol": 30, "delta_g_kj_per_mol": -15, "log10_k": 2.6}